Conformers (calculated, isolated molecules, atoms numbered as in the SMILES, hydrogens last, ±0.4 kJ/mol):

C/C(=C\c1cccs1)B(O)O:

{"conformer": "1", "shape": "C2-C3-C4-C5 -180°; C1-C2-B9-O10 -179°; C2-B9-O10-H19 -180°; C2-B9-O11-H20 0°", "energy_above_the_lowest_kj_per_mol": 0.00}
{"conformer": "2", "shape": "C2-C3-C4-C5 179°; C1-C2-B9-O10 170°; C2-B9-O10-H19 -4°; C2-B9-O11-H20 179°", "energy_above_the_lowest_kj_per_mol": 0.51}
{"conformer": "3", "shape": "C2-C3-C4-C5 6°; C1-C2-B9-O10 -172°; C2-B9-O10-H19 3°; C2-B9-O11-H20 -180°", "energy_above_the_lowest_kj_per_mol": 3.95}

CO[C@]1(CC(=O)N2COc3nncnc32)C[C@H]2CNCC[C@H]2CN1:

{"conformer": "1", "shape": "C1-O2-C3-C4 177°; O2-C3-C4-C5 50°; C3-C4-C5-O6 75°; C4-C5-N7-C8 168°; hydrogen bond N24-H···O6 2.28 Å", "energy_above_the_lowest_kj_per_mol": 0.00}
{"conformer": "2", "shape": "C1-O2-C3-C4 179°; O2-C3-C4-C5 -55°; C3-C4-C5-O6 -80°; C4-C5-N7-C8 -168°", "energy_above_the_lowest_kj_per_mol": 8.77}
{"conformer": "3", "shape": "C1-O2-C3-C4 177°; O2-C3-C4-C5 177°; C3-C4-C5-O6 82°; C4-C5-N7-C8 -178°", "energy_above_the_lowest_kj_per_mol": 13.43}
{"conformer": "4", "shape": "C1-O2-C3-C4 -82°; O2-C3-C4-C5 167°; C3-C4-C5-O6 -81°; C4-C5-N7-C8 -176°", "energy_above_the_lowest_kj_per_mol": 18.53}
{"conformer": "5", "shape": "C1-O2-C3-C4 178°; O2-C3-C4-C5 -65°; C3-C4-C5-O6 -15°; C4-C5-N7-C8 180°", "energy_above_the_lowest_kj_per_mol": 21.46}